Deprotonation enthalpies (calculated, gas phase, 298.15 K, ±2 kJ/mol)

**O=C(C=CCO)OCc1ccc([N+](=O)[O-])cc1**

{"ion_formed": "O=C(C=CC[O-])OCc1ccc([N+](=O)[O-])cc1", "atom": "O", "deprotonation_enthalpy_kj_per_mol": 1507.5}

**O=C(C=CS)OCC(F)(F)F**

{"ion_formed": "O=C(C=C[S-])OCC(F)(F)F", "atom": "S", "deprotonation_enthalpy_kj_per_mol": 1363.5}

**O=C(C=CS)OCC1CO1**

{"ion_formed": "O=C(C=C[S-])OCC1CO1", "atom": "S", "deprotonation_enthalpy_kj_per_mol": 1376.5}

**O=C(C=Cc1ccc(Cl)cc1)OC[N+](=O)[O-]**

{"ion_formed": "O=C(C=Cc1ccc(Cl)cc1)O[CH-][N+](=O)[O-]", "atom": "C", "deprotonation_enthalpy_kj_per_mol": 1462.3}